Computed conformers of C=C(C)[C@@H]1CC[C@@H]1O (gas phase, atoms numbered as in the SMILES, hydrogens last, from a machine-learned potential, ±0.4 kJ/mol)

conformer  shape                                  relative energy (kJ/mol)
1          C1-C2-C4-C5 11°; C6-C7-O8-H20 -54°     0.00
2          C1-C2-C4-C5 15°; C6-C7-O8-H20 -128°    4.78
3          C1-C2-C4-C5 7°; C6-C7-O8-H20 -119°     4.79
4          C1-C2-C4-C5 -138°; C6-C7-O8-H20 -174°  7.77
5          C1-C2-C4-C5 144°; C6-C7-O8-H20 -143°   8.36